Effects of one substituent (calculated, isolated molecules, 298.15 K, ±1.9 kJ/mol)

Bond dissociation enthalpy

substituent: molecule; product; bond dissociation enthalpy (kJ/mol)
- fluoro: C=Cc1ccc(F)[nH]1; C=CC1=CC=C(F)[N]1 + [H]; 334.5
- acetamido: C=Cc1ccc(NC(C)=O)[nH]1; C=CC1=CC=C(NC(C)=O)[N]1 + [H]; 341.4
- 2-thienyl: C=Cc1ccc(-c2cccs2)[nH]1; C=CC1=CC=C(c2cccs2)[N]1 + [H]; 342.7
- methylthio: C=Cc1ccc(SC)[nH]1; C=CC1=CC=C(SC)[N]1 + [H]; 349.4
- acetoxy: C=Cc1ccc(OC(C)=O)[nH]1; C=CC1=CC=C(OC(C)=O)[N]1 + [H]; 349.9
- bromo: C=Cc1ccc(Br)[nH]1; C=CC1=CC=C(Br)[N]1 + [H]; 354.3
- ethyl: C=Cc1ccc(CC)[nH]1; C=CC1=CC=C(CC)[N]1 + [H]; 360.6
- benzyl: C=Cc1ccc(Cc2ccccc2)[nH]1; C=CC1=CC=C(Cc2ccccc2)[N]1 + [H]; 363.5
- H: C=Cc1ccc[nH]1; C=CC1=CC=C[N]1 + [H]; 372.0
- carbamoyl: C=Cc1ccc(C(N)=O)[nH]1; C=CC1=CC=C(C(N)=O)[N]1 + [H]; 373.4
- trifluoromethyl: C=Cc1ccc(C(F)(F)F)[nH]1; C=CC1=CC=C(C(F)(F)F)[N]1 + [H]; 375.1
- cyano: C=Cc1ccc(C#N)[nH]1; C=CC1=CC=C(C#N)[N]1 + [H]; 377.6

Deprotonation enthalpy

substituent: molecule; product; deprotonation enthalpy (kJ/mol)
- nitro: CS(=O)(=O)CSC[N+](=O)[O-]; CS(=O)(=O)[CH-]SC[N+](=O)[O-]; 1430.5
- cyano: CS(=O)(=O)CSCC#N; CS(=O)(=O)[CH-]SCC#N; 1433.2
- carboxy: CS(=O)(=O)CSCC(=O)O; CS(=O)(=O)[CH-]SCC(=O)O; 1434.7
- carbamoyl: CS(=O)(=O)CSCC(N)=O; CS(=O)(=O)[CH-]SCC(N)=O; 1438.1
- acetamido: CC(=O)NCSCS(C)(=O)=O; CC(=O)NCS[CH-]S(C)(=O)=O; 1438.3
- trifluoromethyl: CS(=O)(=O)CSCC(F)(F)F; CS(=O)(=O)[CH-]SCC(F)(F)F; 1450.8
- bromo: CS(=O)(=O)CSCBr; CS(=O)(=O)[CH-]SCBr; 1452.4
- chloro: CS(=O)(=O)CSCCl; CS(=O)(=O)[CH-]SCCl; 1456.5
- hydroxymethyl: CS(=O)(=O)CSCCO; CS(=O)(=O)[CH-]SCCO; 1457.2
- acetyl: CC(=O)CSCS(C)(=O)=O; CC(=O)CS[CH-]S(C)(=O)=O; 1457.2
- formyl: CS(=O)(=O)CSCC=O; CS(=O)(=O)[CH-]SCC=O; 1457.6
- hydroxy: CS(=O)(=O)CSCO; CS(=O)(=O)[CH-]SCO; 1457.6
- 2-hydroxyethyl: CS(=O)(=O)CSCCCO; CS(=O)(=O)[CH-]SCCCO; 1458.2
- mercapto: CS(=O)(=O)CSCS; CS(=O)(=O)[CH-]SCS; 1460.1
- fluoro: CS(=O)(=O)CSCF; CS(=O)(=O)[CH-]SCF; 1464.4
- methoxycarbonyl: COC(=O)CSCS(C)(=O)=O; COC(=O)CS[CH-]S(C)(=O)=O; 1465.1
- ethynyl: C#CCSCS(C)(=O)=O; C#CCS[CH-]S(C)(=O)=O; 1466.9
- acetoxy: CC(=O)OCSCS(C)(=O)=O; CC(=O)OCS[CH-]S(C)(=O)=O; 1467.1
- amino: CS(=O)(=O)CSCN; CS(=O)(=O)[CH-]SCN; 1467.3
- aminomethyl: CS(=O)(=O)CSCCN; CS(=O)(=O)[CH-]SCCN; 1469.5
- benzyl: CS(=O)(=O)CSCCc1ccccc1; CS(=O)(=O)[CH-]SCCc1ccccc1; 1471.2
- phenyl: CS(=O)(=O)CSCc1ccccc1; CS(=O)(=O)[CH-]SCc1ccccc1; 1472.9
- methylthio: CSCSCS(C)(=O)=O; CSCS[CH-]S(C)(=O)=O; 1474.9
- methoxy: COCSCS(C)(=O)=O; COCS[CH-]S(C)(=O)=O; 1477.2
- isopropyl: CC(C)CSCS(C)(=O)=O; CC(C)CS[CH-]S(C)(=O)=O; 1477.3
- vinyl: C=CCSCS(C)(=O)=O; C=CCS[CH-]S(C)(=O)=O; 1481.2
- ethyl: CCCSCS(C)(=O)=O; CCCS[CH-]S(C)(=O)=O; 1481.6
- tert-butyl: CC(C)(C)CSCS(C)(=O)=O; CC(C)(C)CS[CH-]S(C)(=O)=O; 1482.1
- methyl: CCSCS(C)(=O)=O; CCS[CH-]S(C)(=O)=O; 1482.4
- dimethylamino: CN(C)CSCS(C)(=O)=O; CN(C)CS[CH-]S(C)(=O)=O; 1484.3
- cyclopropyl: CS(=O)(=O)CSCC1CC1; CS(=O)(=O)[CH-]SCC1CC1; 1486.7
- H: CSCS(C)(=O)=O; CS[CH-]S(C)(=O)=O; 1487.0

- 4-cyanophenyl: COC(C)(O)c1ccc(C#N)cc1; COC(C)([O-])c1ccc(C#N)cc1; 1460.1
- fluoro: COC(C)(O)F; COC(C)([O-])F; 1463.9
- cyanomethyl: COC(C)(O)CC#N; COC(C)([O-])CC#N; 1469.5
- acetamido: COC(C)(O)NC(C)=O; COC(C)([O-])NC(C)=O; 1470.1
- 4-(trifluoromethyl)phenyl: COC(C)(O)c1ccc(C(F)(F)F)cc1; COC(C)([O-])c1ccc(C(F)(F)F)cc1; 1471.3
- 2-hydroxyethyl: COC(C)(O)CCO; COC(C)([O-])CCO; 1476.8
- 4-pyridyl: COC(C)(O)c1ccncc1; COC(C)([O-])c1ccncc1; 1477.5
- 4-chlorophenyl: COC(C)(O)c1ccc(Cl)cc1; COC(C)([O-])c1ccc(Cl)cc1; 1481.8
- carbamoyl: COC(C)(O)C(N)=O; COC(C)([O-])C(N)=O; 1482.3
- difluoromethyl: COC(C)(O)C(F)F; COC(C)([O-])C(F)F; 1482.9
- hydroxy: COC(C)(O)O; COC(C)([O-])O; 1485.9
- 4-fluorophenyl: COC(C)(O)c1ccc(F)cc1; COC(C)([O-])c1ccc(F)cc1; 1487.6
- acetyl: COC(C)(O)C(C)=O; COC(C)([O-])C(C)=O; 1488.6
- formyl: COC(C)(O)C=O; COC(C)([O-])C=O; 1489.0
- 2-thienyl: COC(C)(O)c1cccs1; COC(C)([O-])c1cccs1; 1489.2
- methoxy: COC(C)(O)OC; COC(C)([O-])OC; 1492.2
- 2-oxopropyl: COC(C)(O)CC(C)=O; COC(C)([O-])CC(C)=O; 1492.6
- silyl: COC(C)(O)[SiH3]; COC(C)([O-])[SiH3]; 1493.9
- 2-furyl: COC(C)(O)c1ccco1; COC(C)([O-])c1ccco1; 1498.4
- phenyl: COC(C)(O)c1ccccc1; COC(C)([O-])c1ccccc1; 1499.6
- methoxycarbonyl: COC(=O)C(C)(O)OC; COC(=O)C(C)([O-])OC; 1499.9
- fluoromethyl: COC(C)(O)CF; COC(C)([O-])CF; 1502.2
- 4-methoxyphenyl: COc1ccc(C(C)(O)OC)cc1; COc1ccc(C(C)([O-])OC)cc1; 1502.4
- 4-methylphenyl: COC(C)(O)c1ccc(C)cc1; COC(C)([O-])c1ccc(C)cc1; 1502.5
- dimethylamino: COC(C)(O)N(C)C; COC(C)([O-])N(C)C; 1506.3
- propargyl: C#CCC(C)(O)OC; C#CCC(C)([O-])OC; 1506.6
- 4-aminophenyl: COC(C)(O)c1ccc(N)cc1; COC(C)([O-])c1ccc(N)cc1; 1508.0
- propynyl: CC#CC(C)(O)OC; CC#CC(C)([O-])OC; 1508.1
- amino: COC(C)(N)O; COC(C)(N)[O-]; 1511.7
- tert-butyl: COC(C)(O)C(C)(C)C; COC(C)([O-])C(C)(C)C; 1513.0
- isopropenyl: C=C(C)C(C)(O)OC; C=C(C)C(C)([O-])OC; 1513.8
- vinyl: C=CC(C)(O)OC; C=CC(C)([O-])OC; 1513.9
- methoxymethyl: COCC(C)(O)OC; COCC(C)([O-])OC; 1514.3
- cyclopropyl: COC(C)(O)C1CC1; COC(C)([O-])C1CC1; 1514.7
- aminomethyl: COC(C)(O)CN; COC(C)([O-])CN; 1515.7
- cyclobutyl: COC(C)(O)C1CCC1; COC(C)([O-])C1CCC1; 1515.8
- allyl: C=CCC(C)(O)OC; C=CCC(C)([O-])OC; 1517.2
- isopropyl: COC(C)(O)C(C)C; COC(C)([O-])C(C)C; 1518.1
- ethyl: CCC(C)(O)OC; CCC(C)([O-])OC; 1524.1
- H: COC(C)O; COC(C)[O-]; 1533.6